Calculated vibrations (gas phase, harmonic)

**CN(C)[C@@H](Br)CCc1ccccc1, C11H16BrN**

Vibrational wavenumbers, cm⁻¹: 26, 38, 53, 94, 133, 151, 181, 196, 225, 249, 276, 341, 363, 387, 411, 458, 469, 505, 561, 585, 628, 712, 762, 780, 826, 862, 900, 936, 974, 989, 1006, 1017, 1020, 1050, 1072, 1078, 1099, 1121, 1132, 1168, 1173, 1182, 1199, 1202, 1219, 1237, 1293, 1328, 1351, 1367, 1378, 1384, 1442, 1446, 1472, 1486, 1488, 1492, 1498, 1505, 1510, 1529, 1534, 1632, 1654, 3000, 3005, 3028, 3054, 3096, 3098, 3107, 3112, 3136, 3144, 3151, 3165, 3175, 3186, 3196, 3206
Zero-point energy: 656 kJ/mol
Entropy at 298.15 K (vibrations below 60 cm^-1 counted as 60): 492.1 J/(mol K)
Rotational constants (GHz): 0.945, 0.342, 0.312

**CN(C)CCCC(=O)O, C6H13NO2**

Vibrational wavenumbers, cm⁻¹: 53, 83, 119, 148, 233, 240, 256, 288, 352, 424, 425, 455, 503, 593, 699, 775, 853, 904, 925, 979, 1017, 1044, 1067, 1083, 1106, 1130, 1166, 1198, 1224, 1276, 1305, 1316, 1338, 1368, 1384, 1415, 1447, 1472, 1480, 1490, 1496, 1501, 1505, 1511, 1516, 1520, 1819, 2967, 2979, 2983, 3036, 3050, 3068, 3091, 3093, 3102, 3123, 3130, 3136, 3144
Zero-point energy: 511 kJ/mol
Entropy at 298.15 K (vibrations below 60 cm^-1 counted as 60): 407.7 J/(mol K)
Rotational constants (GHz): 2.719, 1.011, 0.883

**C=C[C@@H](OC/C=C/[S@](C)=O)C1CC1, C10H16O2S**

Vibrational wavenumbers, cm⁻¹: 27, 39, 46, 79, 87, 116, 149, 170, 196, 205, 231, 248, 303, 315, 373, 386, 412, 449, 477, 502, 605, 691, 693, 763, 784, 797, 833, 880, 916, 933, 949, 952, 962, 977, 981, 997, 1012, 1020, 1052, 1070, 1078, 1118, 1133, 1145, 1163, 1192, 1203, 1222, 1223, 1296, 1302, 1307, 1323, 1329, 1342, 1402, 1438, 1454, 1466, 1472, 1475, 1493, 1520, 1684, 1690, 2993, 3019, 3043, 3072, 3140, 3142, 3148, 3150, 3153, 3157, 3160, 3170, 3183, 3230, 3234, 3243
Zero-point energy: 636 kJ/mol
Entropy at 298.15 K (vibrations below 60 cm^-1 counted as 60): 515.4 J/(mol K)
Rotational constants (GHz): 1.099, 0.349, 0.302